Computed tautomeric equilibria (isolated molecules, 298.15 K, machine-learned potential, ±0.5 kcal/mol)

{"tautomer_a": "CC(O)=CCSSCCCl", "tautomer_b": "CC(=O)CCSSCCCl", "delta_h_a_to_b_kcal_per_mol": -12.3, "delta_g_a_to_b_kcal_per_mol": -11.7}
{"tautomer_a": "C=C(O)CCSSCCCl", "tautomer_b": "CC(=O)CCSSCCCl", "delta_h_a_to_b_kcal_per_mol": -13.3, "delta_g_a_to_b_kcal_per_mol": -13.4}